Calculated conformers (isolated molecules, atoms numbered as in the SMILES, hydrogens last, ±0.1 kcal/mol):

**O=C(O)CN1CCCO1**

conformer,shape,energy above the lowest (kcal/mol)
1,O1-C2-O3-H10 -178°; O1-C2-C4-N5 164°; C2-C4-N5-C6 170°,0.00
2,O1-C2-O3-H10 1°; O1-C2-C4-N5 13°; C2-C4-N5-C6 -73°,1.07
3,O1-C2-O3-H10 179°; O1-C2-C4-N5 -142°; C2-C4-N5-C6 51°; hydrogen bond O3-H···O9 1.78 Å,1.08
4,O1-C2-O3-H10 179°; O1-C2-C4-N5 -158°; C2-C4-N5-C6 88°,1.09
5,O1-C2-O3-H10 1°; O1-C2-C4-N5 19°; C2-C4-N5-C6 -78°,2.64

18
O=C(O)CN1CCCO1 conformer 1, 0.00 kcal/mol
O 1.856 -1.095 3.078
C 1.156 -0.430 2.369
O 0.165 0.335 2.840
C 1.360 -0.343 0.864
N 0.196 0.206 0.199
C 0.415 0.532 -1.212
C -0.999 0.478 -1.793
C -1.750 -0.360 -0.745
O -0.741 -0.896 0.101
H -0.262 0.738 2.065
H 1.625 -1.330 0.482
H 2.193 0.339 0.691
H 1.060 -0.219 -1.679
H 0.882 1.512 -1.285
H -1.002 0.010 -2.774
H -1.434 1.470 -1.882
H -2.432 0.259 -0.161
H -2.288 -1.208 -1.159

18
O=C(O)CN1CCCO1 conformer 2, 1.07 kcal/mol
O 2.602 0.384 0.641
C 1.840 1.288 0.856
O 2.242 2.500 1.289
C 0.348 1.274 0.665
N -0.148 -0.067 0.459
C 0.169 -0.630 -0.856
C -0.944 -1.662 -1.051
C -2.015 -1.173 -0.061
O -1.584 0.117 0.351
H 3.204 2.457 1.358
H 0.108 1.939 -0.176
H -0.123 1.687 1.554
H 0.118 0.149 -1.627
H 1.167 -1.054 -0.830
H -1.301 -1.666 -2.077
H -0.609 -2.664 -0.796
H -2.999 -1.046 -0.501
H -2.077 -1.833 0.806

18
O=C(O)CN1CCCO1 conformer 3, 1.08 kcal/mol
O 1.722 0.405 -2.950
C 1.127 -0.137 -2.060
O 1.704 -1.074 -1.294
C -0.342 0.168 -1.762
N -0.760 0.201 -0.371
C 0.061 1.045 0.504
C -0.219 0.462 1.892
C -0.778 -0.931 1.564
O -0.516 -1.129 0.177
H 1.054 -1.368 -0.630
H -0.953 -0.574 -2.275
H -0.563 1.142 -2.189
H -0.264 2.076 0.393
H 1.126 0.973 0.259
H 0.692 0.410 2.483
H -0.952 1.051 2.437
H -1.854 -0.975 1.727
H -0.288 -1.743 2.094

18
O=C(O)CN1CCCO1 conformer 4, 1.09 kcal/mol
O 0.335 -1.391 3.402
C 0.501 -0.629 2.494
O 1.681 -0.039 2.251
C -0.610 -0.213 1.543
N -0.045 0.258 0.292
C 0.180 -0.801 -0.698
C 0.208 -0.025 -2.015
C -0.511 1.282 -1.635
O -1.071 1.047 -0.348
H 1.551 0.505 1.454
H -1.310 -1.043 1.422
H -1.136 0.624 2.003
H -0.649 -1.515 -0.677
H 1.110 -1.318 -0.472
H -0.310 -0.568 -2.801
H 1.224 0.173 -2.344
H -1.339 1.538 -2.290
H 0.192 2.114 -1.582

**COc1cc(F)cc(S(N)(=O)=O)c1N(C)C**

conformer,shape,energy above the lowest (kcal/mol)
1,C1-O2-C3-C4 0°; C7-C8-S9-N10 -129°; C8-S9-N10-H22 73°; C8-C13-N14-C15 102°,0.00
2,C1-O2-C3-C4 0°; C7-C8-S9-N10 125°; C8-S9-N10-H22 89°; C8-C13-N14-C15 -108°,0.98
3,C1-O2-C3-C4 0°; C7-C8-S9-N10 0°; C8-S9-N10-H22 117°; C8-C13-N14-C15 -112°,3.67

**O=C[C@H]1C[C@@H]1C(F)F**

conformer,shape,energy above the lowest (kcal/mol)
1,O1-C2-C3-C4 -33°; C4-C5-C6-F7 -32°,0.00
2,O1-C2-C3-C4 -38°; C4-C5-C6-F7 -34°,0.33
3,O1-C2-C3-C4 147°; C4-C5-C6-F7 -32°,0.90
4,O1-C2-C3-C4 145°; C4-C5-C6-F7 87°,1.26

14
O=C[C@H]1C[C@@H]1C(F)F conformer 1, 0.00 kcal/mol
O -1.739 0.243 2.016
C -1.648 0.834 0.964
C -0.469 0.731 0.075
C 0.882 0.541 0.735
C 0.233 -0.607 0.054
C 0.757 -1.106 -1.249
F 1.281 -0.086 -1.982
F -0.256 -1.641 -1.983
H -2.463 1.489 0.618
H -0.496 1.291 -0.847
H 1.719 1.015 0.247
H 0.879 0.531 1.814
H -0.207 -1.367 0.684
H 1.527 -1.869 -1.145

14
O=C[C@H]1C[C@@H]1C(F)F conformer 2, 0.33 kcal/mol
O -1.679 0.186 -2.084
C -0.473 0.097 -2.058
C 0.323 0.190 -0.814
C -0.133 1.200 0.223
C -0.359 -0.245 0.462
C 0.444 -0.968 1.491
F 1.706 -0.461 1.560
F -0.118 -0.799 2.717
H 0.097 -0.052 -2.989
H 1.386 0.021 -0.897
H -0.997 1.790 -0.043
H 0.645 1.692 0.785
H -1.369 -0.612 0.339
H 0.527 -2.038 1.309

14
O=C[C@H]1C[C@@H]1C(F)F conformer 3, 0.90 kcal/mol
O -0.520 -3.098 -0.141
C -0.754 -1.963 0.193
C -0.167 -0.766 -0.439
C -1.021 0.483 -0.491
C 0.109 0.411 0.470
C 1.345 1.214 0.235
F 1.577 1.359 -1.096
F 1.185 2.462 0.749
H -1.453 -1.749 1.027
H 0.514 -0.944 -1.256
H -2.021 0.421 -0.087
H -0.904 1.102 -1.366
H -0.128 0.286 1.518
H 2.239 0.783 0.683

14
O=C[C@H]1C[C@@H]1C(F)F conformer 4, 1.26 kcal/mol
O -1.719 1.602 2.079
C -1.088 1.455 1.062
C -0.743 0.144 0.476
C -0.705 0.048 -1.032
C 0.569 0.051 -0.266
C 1.329 -1.222 -0.144
F 2.160 -1.376 -1.208
F 2.112 -1.203 0.965
H -0.725 2.328 0.486
H -1.075 -0.717 1.038
H -0.950 0.935 -1.597
H -1.039 -0.882 -1.467
H 1.190 0.937 -0.303
H 0.684 -2.100 -0.090